Computed conformers (isolated molecules, atoms numbered as in the SMILES, hydrogens last, ±0.4 kJ/mol)

**C#Cc1nc(C(=O)c2nnn[nH]2)c(C#Cc2nnon2)cc1CN**

conformer  shape                                                                                                             ΔE (kJ/mol)
1          N4-C5-C6-O7 -179°; C5-C6-C8-N9 180°; C21-C22-C23-N24 11°; C22-C23-N24-H30 -164°; hydrogen bond N12-H···N4 2.10 Å  0.00
2          N4-C5-C6-O7 -174°; C5-C6-C8-N9 176°; C21-C22-C23-N24 96°; C22-C23-N24-H30 -174°; hydrogen bond N12-H···N4 2.11 Å  4.28
3          N4-C5-C6-O7 178°; C5-C6-C8-N9 -179°; C21-C22-C23-N24 0°; C22-C23-N24-H30 -62°; hydrogen bond N12-H···N4 2.11 Å    4.85
4          N4-C5-C6-O7 136°; C5-C6-C8-N9 -18°; C21-C22-C23-N24 -11°; C22-C23-N24-H30 -79°                                    5.02
5          N4-C5-C6-O7 59°; C5-C6-C8-N9 9°; C21-C22-C23-N24 10°; C22-C23-N24-H30 -163°                                       6.13

**CC#C[C@@H](O)CCC#N**

conformer  shape                                                    ΔE (kJ/mol)
1          C3-C4-O5-H14 -51°; C3-C4-C6-C7 -180°; C4-C6-C7-C8 -62°   0.00
2          C3-C4-O5-H14 -45°; C3-C4-C6-C7 -61°; C4-C6-C7-C8 179°    0.51
3          C3-C4-O5-H14 -50°; C3-C4-C6-C7 61°; C4-C6-C7-C8 62°      2.44
4          C3-C4-O5-H14 -44°; C3-C4-C6-C7 -180°; C4-C6-C7-C8 -178°  2.70
5          C3-C4-O5-H14 -44°; C3-C4-C6-C7 62°; C4-C6-C7-C8 179°     4.85

**CC(=O)OCNC(=O)[C@@H](N)c1ccco1**

conformer  shape                                                                                    ΔE (kJ/mol)
1          C1-C2-O4-C5 179°; C2-O4-C5-N6 70°; O4-C5-N6-C7 94°; C5-N6-C7-O8 3°; N6-C7-C9-N10 15°     0.00
2          C1-C2-O4-C5 178°; C2-O4-C5-N6 70°; O4-C5-N6-C7 93°; C5-N6-C7-O8 3°; N6-C7-C9-N10 15°     0.17
3          C1-C2-O4-C5 -178°; C2-O4-C5-N6 69°; O4-C5-N6-C7 92°; C5-N6-C7-O8 5°; N6-C7-C9-N10 16°    0.91
4          C1-C2-O4-C5 180°; C2-O4-C5-N6 69°; O4-C5-N6-C7 102°; C5-N6-C7-O8 -1°; N6-C7-C9-N10 174°  4.75
5          C1-C2-O4-C5 179°; C2-O4-C5-N6 68°; O4-C5-N6-C7 92°; C5-N6-C7-O8 3°; N6-C7-C9-N10 137°    7.00

**O=C(Cc1ccc(F)nn1)c1ccc(/C=N\O)c(F)c1**

conformer  shape                                                                                             ΔE (kJ/mol)
1          O1-C2-C3-C4 -96°; C2-C3-C4-C5 63°; O1-C2-C11-C12 173°; C13-C14-C15-N16 3°; C15-N16-O17-H28 180°   0.00
2          O1-C2-C3-C4 97°; C2-C3-C4-C5 -62°; O1-C2-C11-C12 -173°; C13-C14-C15-N16 6°; C15-N16-O17-H28 179°  0.03
3          O1-C2-C3-C4 95°; C2-C3-C4-C5 -65°; O1-C2-C11-C12 9°; C13-C14-C15-N16 12°; C15-N16-O17-H28 178°    1.62